**Conformers (computed, gas phase, atoms numbered as in the SMILES, hydrogens last, from a machine-learned potential, ±0.004 eV)**

O=C(Nc1sc(C(=O)O)cc1Nc1ccncn1)c1ncno1:

{"conformer": "1", "shape": "O1-C2-N3-C4 5°; C2-N3-C4-S5 8°; S5-C6-C7-O8 -180°; C6-C7-O9-H25 -180°; C10-C11-N12-C13 142°; hydrogen bond N3-H···N18 1.81 Å", "energy_above_the_lowest_ev": 0.000}
{"conformer": "2", "shape": "O1-C2-N3-C4 -1°; C2-N3-C4-S5 -2°; S5-C6-C7-O8 -180°; C6-C7-O9-H25 180°; C10-C11-N12-C13 98°", "energy_above_the_lowest_ev": 0.053}
{"conformer": "3", "shape": "O1-C2-N3-C4 1°; C2-N3-C4-S5 -4°; S5-C6-C7-O8 -180°; C6-C7-O9-H25 -180°; C10-C11-N12-C13 104°", "energy_above_the_lowest_ev": 0.054}
{"conformer": "4", "shape": "O1-C2-N3-C4 -1°; C2-N3-C4-S5 -1°; S5-C6-C7-O8 0°; C6-C7-O9-H25 -180°; C10-C11-N12-C13 95°", "energy_above_the_lowest_ev": 0.055}
{"conformer": "5", "shape": "O1-C2-N3-C4 1°; C2-N3-C4-S5 -4°; S5-C6-C7-O8 0°; C6-C7-O9-H25 -180°; C10-C11-N12-C13 105°", "energy_above_the_lowest_ev": 0.056}

O=C(Nc1scc(B(O)O)c1Br)c1ccccn1:

{"conformer": "1", "shape": "O1-C2-N3-C4 0°; C2-N3-C4-S5 -1°; C6-C7-B8-O9 0°; C7-B8-O9-H21 -180°; C7-B8-O10-H22 0°", "energy_above_the_lowest_ev": 0.000}
{"conformer": "2", "shape": "O1-C2-N3-C4 0°; C2-N3-C4-S5 111°; C6-C7-B8-O9 1°; C7-B8-O9-H21 -179°; C7-B8-O10-H22 0°", "energy_above_the_lowest_ev": 0.178}